Bond dissociation enthalpy by substituent, computed (isolated molecules, 298.15 K, machine-learned potential, ±0.02 eV)

substituent: molecule | product | bond dissociation enthalpy (eV)
nitroamino: NCCCN[N+](=O)[O-] | NCC[CH]N[N+](=O)[O-] + [H] | 4.002
H: CCCN | [CH2]CCN + [H] | 4.396
dimethylamino: CN(C)CCCN | CN(C)[CH]CCN + [H] | 4.023
methoxy: COCCCN | CO[CH]CCN + [H] | 4.114
nitro: NCCC[N+](=O)[O-] | NCC[CH][N+](=O)[O-] + [H] | 4.218
vinyl: C=CCCCN | C=C[CH]CCN + [H] | 3.704
benzyl: NCCCCc1ccccc1 | NCC[CH]Cc1ccccc1 + [H] | 4.277
methylthio: CSCCCN | CS[CH]CCN + [H] | 3.992

chloro: N#Cc1nccc(Cl)n1 | N#Cc1n[c]cc(Cl)n1 + [H] | 4.721
hydroxymethyl: N#Cc1nccc(CO)n1 | N#Cc1n[c]cc(CO)n1 + [H] | 4.697
silyl: N#Cc1nccc([SiH3])n1 | N#Cc1n[c]cc([SiH3])n1 + [H] | 4.647
bromo: N#Cc1nccc(Br)n1 | N#Cc1n[c]cc(Br)n1 + [H] | 4.711
acetyl: CC(=O)c1ccnc(C#N)n1 | CC(=O)c1c[c]nc(C#N)n1 + [H] | 4.704
methylthio: CSc1ccnc(C#N)n1 | CSc1c[c]nc(C#N)n1 + [H] | 4.709
acetamido: CC(=O)Nc1ccnc(C#N)n1 | CC(=O)Nc1c[c]nc(C#N)n1 + [H] | 4.721
cyclopropyl: N#Cc1nccc(C2CC2)n1 | N#Cc1n[c]cc(C2CC2)n1 + [H] | 4.686

fluoro: C#CCc1ccc(F)cc1 | C#CCc1[c]cc(F)cc1 + [H] | 4.908
allyl: C#CCc1ccc(CC=C)cc1 | C#CCc1[c]cc(CC=C)cc1 + [H] | 4.852
amino: C#CCc1ccc(N)cc1 | C#CCc1[c]cc(N)cc1 + [H] | 4.886
isopropenyl: C#CCc1ccc(C(=C)C)cc1 | C#CCc1[c]cc(C(=C)C)cc1 + [H] | 4.891
trimethylsilyl: C#CCc1ccc([Si](C)(C)C)cc1 | C#CCc1[c]cc([Si](C)(C)C)cc1 + [H] | 4.874
methyl: C#CCc1ccc(C)cc1 | C#CCc1[c]cc(C)cc1 + [H] | 4.888